**Conformers (computed, gas phase, atoms numbered as in the SMILES, hydrogens last, machine-learned potential, ±0.4 kJ/mol)**

**O[C@@H](Cl)[C@@H](F)[C@H]1CCCc2nncnc2CC1**

| conformer | shape | relative energy (kJ/mol) |
| --- | --- | --- |
| 1 | H18-O1-C2-Cl3 70°; O1-C2-C4-F5 68°; C2-C4-C6-C7 180° | 0.00 |
| 2 | H18-O1-C2-Cl3 -69°; O1-C2-C4-F5 -56°; C2-C4-C6-C7 61° | 6.13 |
| 3 | H18-O1-C2-Cl3 -93°; O1-C2-C4-F5 16°; C2-C4-C6-C7 -60° | 7.62 |
| 4 | H18-O1-C2-Cl3 -70°; O1-C2-C4-F5 -57°; C2-C4-C6-C7 55° | 10.07 |
| 5 | H18-O1-C2-Cl3 62°; O1-C2-C4-F5 160°; C2-C4-C6-C7 58° | 12.91 |

**O[C@@H](Cl)[C@H](F)[C@@H]1CCCc2nncnc2CC1**

| conformer | shape | relative energy (kJ/mol) |
| --- | --- | --- |
| 1 | H18-O1-C2-Cl3 58°; O1-C2-C4-F5 175°; C2-C4-C6-C7 -179° | 0.00 |
| 2 | H18-O1-C2-Cl3 72°; O1-C2-C4-F5 64°; C2-C4-C6-C7 -172° | 7.14 |
| 3 | H18-O1-C2-Cl3 55°; O1-C2-C4-F5 178°; C2-C4-C6-C7 52° | 8.81 |
| 4 | H18-O1-C2-Cl3 67°; O1-C2-C4-F5 88°; C2-C4-C6-C7 70° | 9.20 |
| 5 | H18-O1-C2-Cl3 -65°; O1-C2-C4-F5 -69°; C2-C4-C6-C7 -172° | 11.42 |